Geometry and vibrations, computed (gas phase, Å, at the energy minimum)

O=C(Nc1ccns1)N[C@@H]1CCC[C@H]2CCC[C@H]21, C13H19N3OS

Harmonic vibrations (cm^-1): 24, 32, 46, 76, 99, 102, 117, 168, 212, 214, 246, 273, 287, 296, 344, 354, 397, 420, 433, 458, 500, 533, 583, 608, 609, 654, 664, 723, 762, 763, 781, 781, 806, 828, 843, 853, 883, 893, 910, 915, 920, 936, 981, 1022, 1044, 1050, 1062, 1065, 1074, 1084, 1107, 1133, 1150, 1181, 1203, 1207, 1228, 1244, 1261, 1270, 1276, 1284, 1291, 1306, 1322, 1328, 1333, 1343, 1345, 1366, 1377, 1378, 1391, 1401, 1416, 1482, 1488, 1493, 1495, 1498, 1502, 1508, 1525, 1567, 1597, 1749, 3001, 3009, 3015, 3030, 3034, 3048, 3052, 3068, 3070, 3077, 3083, 3090, 3093, 3104, 3120, 3196, 3222, 3626, 3642
Zero-point energy: 197.8 kcal/mol
Entropy at 298.15 K (vibrations below 60 cm^-1 counted as 60): 543.3 J/(mol K)
Rotational constants (GHz): 1.042, 0.174, 0.161

37
O=C(Nc1ccns1)N[C@@H]1CCC[C@H]2CCC[C@H]21
O 1.9570 0.0029 0.5776
C 1.2783 -1.0008 0.7138
N 1.8703 -2.2379 0.8765
C 3.2441 -2.4022 0.9006
C 3.9118 -3.5879 1.0898
C 5.3061 -3.3648 1.0365
N 5.7016 -2.1277 0.8259
S 4.3876 -1.1389 0.6834
N -0.0812 -1.0122 0.7349
C -0.8553 0.1926 0.4782
C -1.9910 0.3195 1.4847
C -2.7368 1.6325 1.2800
C -3.3015 1.7232 -0.1338
C -2.2428 1.4744 -1.2029
C -1.2061 2.5981 -1.3839
C 0.0733 1.9102 -1.9177
C -0.2594 0.4080 -1.9832
C -1.3798 0.2267 -0.9600
H 1.3069 -3.0447 1.0771
H 3.4392 -4.5446 1.2497
H 6.0529 -4.1371 1.1567
H -0.5599 -1.8940 0.6747
H -0.1561 1.0162 0.6292
H -2.6840 -0.5204 1.3559
H -1.5848 0.2546 2.4946
H -2.0502 2.4620 1.4666
H -3.5421 1.7253 2.0095
H -4.0939 0.9765 -0.2402
H -3.7668 2.6980 -0.2944
H -2.7476 1.3286 -2.1622
H -1.0055 3.0894 -0.4309
H -1.5789 3.3664 -2.0597
H 0.3678 2.2946 -2.8923
H 0.9109 2.0741 -1.2417
H 0.6112 -0.2169 -1.7887
H -0.6403 0.1466 -2.9723
H -1.9547 -0.6902 -1.1320

O=C(Nc1ccns1)N[C@@H]1O[C@@H]2CCC[C@H]2[C@@H]2CCC[C@H]21, C15H21N3O2S

Harmonic vibrations (cm^-1): 24, 33, 42, 75, 85, 90, 102, 113, 135, 154, 187, 220, 266, 274, 304, 331, 346, 360, 399, 426, 465, 508, 521, 537, 556, 570, 601, 612, 632, 652, 661, 697, 714, 755, 770, 773, 782, 785, 807, 850, 866, 871, 908, 916, 916, 960, 965, 976, 980, 997, 1008, 1024, 1039, 1045, 1063, 1095, 1126, 1135, 1145, 1148, 1166, 1175, 1178, 1204, 1214, 1234, 1253, 1261, 1263, 1274, 1275, 1280, 1282, 1301, 1314, 1319, 1327, 1329, 1331, 1341, 1344, 1353, 1362, 1382, 1386, 1419, 1433, 1438, 1469, 1483, 1494, 1495, 1503, 1504, 1522, 1523, 1540, 1608, 1762, 2954, 2968, 2995, 2996, 3023, 3036, 3042, 3043, 3057, 3070, 3074, 3097, 3103, 3105, 3115, 3122, 3129, 3195, 3224, 3548, 3639
Zero-point energy: 223.4 kcal/mol
Entropy at 298.15 K (vibrations below 60 cm^-1 counted as 60): 583.0 J/(mol K)
Rotational constants (GHz): 0.440, 0.178, 0.155

42
O=C(Nc1ccns1)N[C@@H]1O[C@@H]2CCC[C@H]2[C@@H]2CCC[C@H]21
O 3.9884 0.6475 0.8221
C 2.7961 0.8342 0.6600
N 1.8771 0.6210 1.6527
C 2.2402 0.1531 2.9015
C 1.3861 -0.0875 3.9507
C 2.1163 -0.5643 5.0620
N 3.4175 -0.6918 4.9073
S 3.8454 -0.2245 3.3829
N 2.2698 1.3159 -0.5205
C 0.9476 1.0223 -1.0131
O 0.0116 1.6417 -0.1263
C -1.3224 1.4560 -0.5743
C -2.3629 2.0577 0.3468
C -3.6633 1.3193 -0.0641
C -3.2252 0.1341 -0.9677
C -1.7368 -0.0080 -0.6799
C -0.8002 -0.6834 -1.6497
C -0.8211 -2.1926 -1.8578
C 0.5754 -2.5011 -2.4530
C 1.4653 -1.2680 -2.1388
C 0.6296 -0.4571 -1.1554
H 0.9352 0.9524 1.4987
H 0.3187 0.0658 3.9225
H 1.6781 -0.8278 6.0145
H 2.9823 1.4360 -1.2196
H 0.8730 1.5022 -1.9970
H -1.4103 1.9027 -1.5766
H -2.4372 3.1387 0.2573
H -2.0891 1.8253 1.3769
H -4.3443 1.9822 -0.5932
H -4.1908 0.9597 0.8167
H -3.3717 0.3832 -2.0210
H -3.7879 -0.7752 -0.7664
H -1.6045 -0.4580 0.3130
H -0.9023 -0.1934 -2.6293
H -0.9399 -2.6854 -0.8903
H -1.6339 -2.5277 -2.5001
H 0.5115 -2.6620 -3.5276
H 0.9936 -3.4075 -2.0205
H 2.4386 -1.5441 -1.7375
H 1.6375 -0.6822 -3.0455
H 0.7090 -0.9096 -0.1605

O=C(Nc1ccns1)N[C@@H]1O[C@@H]2CCC[C@H]2[C@H]2CCC[C@@H]21, C15H21N3O2S

Harmonic vibrations (cm^-1): 23, 35, 52, 69, 87, 97, 104, 130, 137, 147, 174, 187, 220, 299, 303, 330, 348, 394, 396, 420, 443, 494, 534, 536, 577, 598, 609, 616, 633, 666, 698, 716, 747, 760, 766, 773, 780, 790, 799, 818, 860, 865, 901, 913, 916, 924, 951, 968, 970, 988, 1008, 1022, 1024, 1032, 1064, 1082, 1098, 1132, 1147, 1160, 1165, 1177, 1186, 1196, 1222, 1228, 1255, 1270, 1272, 1274, 1282, 1284, 1307, 1312, 1320, 1325, 1327, 1332, 1336, 1345, 1356, 1365, 1377, 1389, 1404, 1412, 1417, 1425, 1467, 1482, 1495, 1496, 1505, 1508, 1523, 1524, 1541, 1610, 1763, 2977, 3008, 3026, 3032, 3041, 3044, 3047, 3054, 3058, 3071, 3074, 3098, 3101, 3106, 3114, 3123, 3128, 3195, 3225, 3542, 3622
Zero-point energy: 223.7 kcal/mol
Entropy at 298.15 K (vibrations below 60 cm^-1 counted as 60): 584.1 J/(mol K)
Rotational constants (GHz): 0.552, 0.152, 0.128

42
O=C(Nc1ccns1)N[C@@H]1O[C@@H]2CCC[C@H]2[C@H]2CCC[C@@H]21
O -3.4457 -1.3211 -0.8312
C -2.2798 -1.3310 -0.4806
N -1.7744 -2.2716 0.3788
C -2.5627 -3.2783 0.9074
C -2.1467 -4.2390 1.7968
C -3.2206 -5.1036 2.1035
N -4.3712 -4.8538 1.5143
S -4.2225 -3.5275 0.5431
N -1.3620 -0.3890 -0.8922
C 0.0596 -0.6518 -0.9483
O 0.5789 -0.8105 0.3839
C 1.3058 0.3015 0.8987
C 1.3783 0.3247 2.4105
C 1.8220 1.7796 2.7047
C 1.5614 2.5867 1.4015
C 0.6920 1.6534 0.5642
C 0.5408 1.8225 -0.9483
C 1.4342 2.7305 -1.7865
C 1.1522 2.2454 -3.2334
C 0.5326 0.8221 -3.1101
C 0.7800 0.4808 -1.6472
H -0.8624 -2.1039 0.7810
H -1.1456 -4.3191 2.1906
H -3.1545 -5.9447 2.7793
H -1.7429 0.2201 -1.5973
H 0.2470 -1.6147 -1.4295
H 2.3277 0.2676 0.4993
H 2.0580 -0.4197 2.8192
H 0.3815 0.1309 2.8084
H 2.8746 1.8196 2.9776
H 1.2612 2.1895 3.5418
H 1.0857 3.5464 1.5935
H 2.5013 2.7867 0.8849
H -0.3112 1.6386 1.0011
H -0.4916 2.1216 -1.1572
H 2.4828 2.5695 -1.5285
H 1.2199 3.7894 -1.6533
H 2.0641 2.2260 -3.8268
H 0.4600 2.9183 -3.7360
H 0.9840 0.1086 -3.7968
H -0.5363 0.8537 -3.3300
H 1.8444 0.2462 -1.5510

O=C(Nc1ccns1)c1cc[nH]n1, C7H6N4OS

Harmonic vibrations (cm^-1): 52, 59, 90, 110, 186, 207, 315, 317, 343, 503, 534, 553, 571, 610, 625, 637, 687, 717, 768, 771, 791, 802, 844, 882, 891, 917, 948, 998, 1064, 1068, 1101, 1171, 1222, 1262, 1275, 1318, 1343, 1405, 1470, 1481, 1494, 1550, 1562, 1602, 1745, 3200, 3227, 3274, 3295, 3604, 3677
Zero-point energy: 84.5 kcal/mol
Entropy at 298.15 K (vibrations below 60 cm^-1 counted as 60): 432.9 J/(mol K)
Rotational constants (GHz): 2.621, 0.349, 0.308

19
O=C(Nc1ccns1)c1cc[nH]n1
O -1.5681 0.9254 -0.6823
C -0.5812 0.2316 -0.5151
N 0.1026 0.2020 0.6630
C -0.2686 0.9553 1.7620
C 0.3642 0.9808 2.9809
C -0.3100 1.8682 3.8483
N -1.3693 2.4822 3.3631
S -1.6191 2.0161 1.8017
C -0.0294 -0.6424 -1.5687
C -0.5246 -0.8130 -2.8741
C 0.3364 -1.7187 -3.4451
N 1.2550 -2.0266 -2.4981
N 1.0552 -1.3841 -1.3447
H 0.9087 -0.3999 0.7230
H 1.2425 0.4071 3.2315
H -0.0137 2.0698 4.8677
H -1.3814 -0.3363 -3.3114
H 0.3699 -2.1598 -4.4246
H 2.0309 -2.6575 -2.5770

O=C(Nc1ccns1)c1nc[nH]n1, C6H5N5OS

Harmonic vibrations (cm^-1): 53, 59, 93, 108, 189, 212, 320, 328, 341, 499, 536, 587, 594, 613, 630, 678, 687, 718, 769, 792, 806, 846, 874, 894, 918, 994, 1002, 1064, 1111, 1157, 1205, 1264, 1273, 1305, 1328, 1358, 1464, 1479, 1483, 1522, 1568, 1604, 1763, 3200, 3228, 3275, 3595, 3667
Zero-point energy: 77.3 kcal/mol
Entropy at 298.15 K (vibrations below 60 cm^-1 counted as 60): 430.1 J/(mol K)
Rotational constants (GHz): 2.643, 0.352, 0.311

18
O=C(Nc1ccns1)c1nc[nH]n1
O -0.8740 -0.2129 1.8774
C -0.3256 0.2725 0.9102
N -0.0296 -0.4367 -0.2147
C -0.3294 -1.7807 -0.3479
C -0.0680 -2.5652 -1.4444
C -0.5186 -3.8817 -1.2045
N -1.0797 -4.1126 -0.0352
S -1.0973 -2.7296 0.8605
C 0.0983 1.6928 0.8145
N 0.7165 2.1921 -0.2952
C 0.9180 3.4505 0.0292
N 0.4428 3.6803 1.2653
N -0.0892 2.5621 1.7899
H 0.4272 0.0519 -0.9694
H 0.4101 -2.2220 -2.3482
H -0.4321 -4.6964 -1.9092
H 1.3875 4.2044 -0.5772
H 0.4430 4.5311 1.7990

O=C(Nc1ccoc1)[C@@H]1CC[C@@H]2[C@@H]1CS[C@H]1NCCCN[C@@H]21, C16H23N3O2S

Harmonic vibrations (cm^-1): 15, 26, 38, 52, 96, 105, 116, 134, 152, 170, 196, 235, 264, 284, 287, 311, 318, 329, 337, 359, 366, 384, 438, 470, 479, 500, 538, 593, 609, 630, 642, 645, 688, 727, 732, 748, 757, 789, 792, 798, 820, 836, 850, 854, 865, 885, 895, 911, 920, 929, 955, 974, 994, 1002, 1008, 1049, 1061, 1063, 1074, 1084, 1091, 1098, 1118, 1139, 1144, 1168, 1176, 1191, 1202, 1211, 1218, 1226, 1249, 1253, 1256, 1267, 1279, 1293, 1295, 1298, 1308, 1310, 1322, 1340, 1345, 1348, 1360, 1367, 1388, 1392, 1402, 1412, 1422, 1426, 1466, 1480, 1486, 1487, 1495, 1500, 1510, 1519, 1533, 1580, 1655, 1742, 2934, 2959, 2971, 3009, 3015, 3037, 3050, 3051, 3060, 3062, 3073, 3074, 3093, 3102, 3108, 3110, 3126, 3253, 3291, 3336, 3536, 3551, 3657
Zero-point energy: 242.2 kcal/mol
Entropy at 298.15 K (vibrations below 60 cm^-1 counted as 60): 594.7 J/(mol K)
Rotational constants (GHz): 0.483, 0.144, 0.135

45
O=C(Nc1ccoc1)[C@@H]1CC[C@@H]2[C@@H]1CS[C@H]1NCCCN[C@@H]21
O -1.6017 -0.1663 1.9100
C -1.7749 0.9300 1.4081
N -1.7143 2.0767 2.1475
C -1.3867 2.1199 3.5033
C -1.2969 3.3262 4.2710
C -0.9493 2.9373 5.5207
O -0.8189 1.5941 5.5892
C -1.0887 1.0945 4.3465
C -2.0150 1.1399 -0.0736
C -2.8580 -0.0104 -0.6764
C -1.9282 -0.7767 -1.6374
C -0.5252 -0.4101 -1.1657
C -0.6741 1.0759 -0.8497
C 0.5549 1.6483 -0.1718
S 1.9743 1.5343 -1.2908
C 1.9578 -0.2477 -1.6070
N 2.3602 -0.9604 -0.4073
C 2.5333 -2.4131 -0.5626
C 2.9425 -2.8778 -1.9589
C 1.8393 -2.6559 -3.0241
N 0.6136 -2.1469 -2.4229
C 0.5956 -0.7084 -2.1452
H -1.8751 2.9517 1.6836
H -1.4669 4.3338 3.9335
H -0.7658 3.4802 6.4288
H -1.0367 0.0332 4.2202
H -2.4890 2.1119 -0.2222
H -3.7395 0.3758 -1.1846
H -3.1895 -0.6656 0.1261
H -2.0678 -0.4250 -2.6647
H -2.1175 -1.8484 -1.6190
H -0.3111 -0.9404 -0.2341
H -0.8232 1.6108 -1.7943
H 0.7820 1.1130 0.7503
H 0.4519 2.7103 0.0550
H 2.6867 -0.3410 -2.4238
H 3.2242 -0.5451 -0.0866
H 1.6042 -2.9081 -0.2889
H 3.2934 -2.7215 0.1550
H 3.1740 -3.9419 -1.8944
H 3.8646 -2.3765 -2.2608
H 2.2164 -2.0016 -3.8216
H 1.5909 -3.6069 -3.4926
H -0.1800 -2.3788 -3.0025
H 0.4342 -0.1234 -3.0650